Conformers, calculated (isolated molecules, atoms numbered as in the SMILES, hydrogens last, ±0.1 kcal/mol)

**F[C@@H]1C[C@](S)(Cl)CCS1**

conformer: shape | ΔE (kcal/mol)
1: C3-C4-S5-H13 -175°; F1 on C2 axial; S5 on C4 equatorial; Cl6 on C4 axial | 0.00
2: C3-C4-S5-H13 65°; F1 on C2 axial; S5 on C4 equatorial; Cl6 on C4 axial | 0.31
3: C3-C4-S5-H13 -179°; F1 on C2 equatorial; S5 on C4 axial; Cl6 on C4 equatorial | 1.05
4: C3-C4-S5-H13 66°; F1 on C2 equatorial; S5 on C4 axial; Cl6 on C4 equatorial | 2.50
5: C3-C4-S5-H13 171° | 4.98

**F[C@@H]1C[C@]1(S)SCBr**

1: C3-C4-S5-H12 135°; C3-C4-S6-C7 -167°; C4-S6-C7-Br8 61° | 0.00
2: C3-C4-S5-H12 156°; C3-C4-S6-C7 -132°; C4-S6-C7-Br8 -77° | 0.04
3: C3-C4-S5-H12 -66°; C3-C4-S6-C7 -131°; C4-S6-C7-Br8 -74° | 1.67
4: C3-C4-S5-H12 -80°; C3-C4-S6-C7 -143°; C4-S6-C7-Br8 -171° | 1.74

**F[C@@H]1C[C@@]2(CCc3cccnc3)C[C@@]2(CSc2ccccc2)C1**

1: C3-C4-C5-C6 66°; C4-C5-C6-C7 65°; C5-C6-C7-C8 78°; C13-C14-C15-S16 -165°; C14-C15-S16-C17 66° | 0.00
2: C3-C4-C5-C6 -56°; C4-C5-C6-C7 -65°; C5-C6-C7-C8 -77°; C13-C14-C15-S16 -20°; C14-C15-S16-C17 -166° | 0.98
3: C3-C4-C5-C6 -60°; C4-C5-C6-C7 -75°; C5-C6-C7-C8 113°; C13-C14-C15-S16 84°; C14-C15-S16-C17 -72° | 1.54
4: C3-C4-C5-C6 66°; C4-C5-C6-C7 177°; C5-C6-C7-C8 -89°; C13-C14-C15-S16 89°; C14-C15-S16-C17 -64° | 2.00
5: C3-C4-C5-C6 -63°; C4-C5-C6-C7 -179°; C5-C6-C7-C8 -88°; C13-C14-C15-S16 87°; C14-C15-S16-C17 -66° | 2.57

**F[C@H]1C[C@@]2(CCc3cccnc3)C[C@@]2(CSc2ccccc2)C1**

1: C3-C4-C5-C6 -54°; C4-C5-C6-C7 -64°; C5-C6-C7-C8 102°; C13-C14-C15-S16 78°; C14-C15-S16-C17 169° | 0.00
2: C3-C4-C5-C6 -54°; C4-C5-C6-C7 -63°; C5-C6-C7-C8 101°; C13-C14-C15-S16 84°; C14-C15-S16-C17 -70° | 0.89
3: C3-C4-C5-C6 -60°; C4-C5-C6-C7 -173°; C5-C6-C7-C8 87°; C13-C14-C15-S16 87°; C14-C15-S16-C17 -64° | 2.38
4: C3-C4-C5-C6 77°; C4-C5-C6-C7 -67°; C5-C6-C7-C8 -65°; C13-C14-C15-S16 -144°; C14-C15-S16-C17 -89° | 2.72
5: C3-C4-C5-C6 86°; C4-C5-C6-C7 -58°; C5-C6-C7-C8 104°; C13-C14-C15-S16 -143°; C14-C15-S16-C17 -166° | 2.85

**FC(F)N1[C@@H](Cl)C[C@@H]2O[C@@H](F)C[C@@H]2[C@@H]1S[C@H]1CCCSC1**

1: F1-C2-N4-C5 -61°; C13-C14-S15-C16 144°; C14-S15-C16-C17 61°; C2 on N4 axial; Cl6 on C5 axial; O9 on C8 equatorial; C12 on C13 axial; S15 on C14 equatorial; S15 on C16 equatorial | 0.00
2: F1-C2-N4-C5 -64°; C13-C14-S15-C16 146°; C14-S15-C16-C17 75°; C2 on N4 axial; Cl6 on C5 axial; O9 on C8 equatorial; C12 on C13 axial; S15 on C14 equatorial; S15 on C16 axial | 0.88
3: F1-C2-N4-C5 -64°; C13-C14-S15-C16 141°; C14-S15-C16-C17 69°; C2 on N4 axial; Cl6 on C5 axial; O9 on C8 equatorial; C12 on C13 axial; S15 on C14 equatorial; S15 on C16 axial | 0.95
4: F1-C2-N4-C5 -62°; C13-C14-S15-C16 165°; C14-S15-C16-C17 167°; C2 on N4 axial; Cl6 on C5 axial; O9 on C8 equatorial; C12 on C13 axial; S15 on C14 equatorial; S15 on C16 axial | 1.34
5: F1-C2-N4-C5 -98°; C13-C14-S15-C16 166°; C14-S15-C16-C17 165° | 3.29

**FC(F)N1[C@@H](Cl)C[C@H]2O[C@@H](F)C[C@@H]2[C@@H]1S[C@@H]1CCCSC1**

1: F1-C2-N4-C5 -73°; C13-C14-S15-C16 93°; C14-S15-C16-C17 -158° | 0.00
2: F1-C2-N4-C5 -85°; C13-C14-S15-C16 124°; C14-S15-C16-C17 -73°; C2 on N4 equatorial; Cl6 on C5 equatorial; O9 on C8 equatorial; C12 on C13 equatorial; S15 on C14 axial; S15 on C16 equatorial | 4.46
3: F1-C2-N4-C5 175°; C13-C14-S15-C16 120°; C14-S15-C16-C17 -79° | 4.93
4: F1-C2-N4-C5 -177°; C13-C14-S15-C16 142°; C14-S15-C16-C17 -74° | 5.24
5: F1-C2-N4-C5 -86°; C13-C14-S15-C16 112°; C14-S15-C16-C17 65°; C2 on N4 equatorial; Cl6 on C5 equatorial; O9 on C8 equatorial; C12 on C13 equatorial; S15 on C14 axial; S15 on C16 equatorial | 5.27